Conformers, computed (isolated molecules, atoms numbered as in the SMILES, hydrogens last, ±0.1 kcal/mol):

CC(=O)N(CO)[C@@H]1C[C@H](CN)CN1:

conformer,shape,ΔE (kcal/mol)
1,C1-C2-N4-C5 180°; C2-N4-C5-O6 67°; N4-C5-O6-H19 -67°; C2-N4-C7-C8 -109°; C8-C9-C10-N11 180°; hydrogen bond O6-H···O3 2.21 Å,0.00
2,C1-C2-N4-C5 -179°; C2-N4-C5-O6 -66°; N4-C5-O6-H19 67°; C2-N4-C7-C8 -117°; C8-C9-C10-N11 60°; hydrogen bond O6-H···O3 2.15 Å,0.62
3,C1-C2-N4-C5 30°; C2-N4-C5-O6 72°; N4-C5-O6-H19 45°; C2-N4-C7-C8 60°; C8-C9-C10-N11 64°; hydrogen bond O6-H···N13 2.20 Å,0.79
4,C1-C2-N4-C5 30°; C2-N4-C5-O6 72°; N4-C5-O6-H19 45°; C2-N4-C7-C8 61°; C8-C9-C10-N11 176°; hydrogen bond O6-H···N13 2.22 Å; hydrogen bond N13-H···O3 2.29 Å,1.05
5,C1-C2-N4-C5 -179°; C2-N4-C5-O6 -66°; N4-C5-O6-H19 68°; C2-N4-C7-C8 -115°; C8-C9-C10-N11 -60°; hydrogen bond O6-H···O3 2.17 Å,1.54

CC(=O)N(CO)[C@@H]1CCC[C@@H](OC(F)(F)F)[C@@H](S(C)(=O)=O)C1:

conformer,shape,ΔE (kcal/mol)
1,C1-C2-N4-C5 14°; C2-N4-C5-O6 73°; N4-C5-O6-H28 71°; C2-N4-C7-C8 72°; C10-C11-O12-C13 -122°; hydrogen bond O6-H···O21 1.92 Å,0.00
2,C1-C2-N4-C5 -179°; C2-N4-C5-O6 -67°; N4-C5-O6-H28 67°; C2-N4-C7-C8 -115°; C10-C11-O12-C13 -101°; hydrogen bond O6-H···O3 2.16 Å,3.34
3,C1-C2-N4-C5 -3°; C2-N4-C5-O6 112°; N4-C5-O6-H28 -64°; C2-N4-C7-C8 74°; C10-C11-O12-C13 -100°,3.81
4,C1-C2-N4-C5 7°; C2-N4-C5-O6 88°; N4-C5-O6-H28 167°; C2-N4-C7-C8 76°; C10-C11-O12-C13 -101°,4.45
5,C1-C2-N4-C5 -14°; C2-N4-C5-O6 -77°; N4-C5-O6-H28 -175°; C2-N4-C7-C8 -149°; C10-C11-O12-C13 -88°,5.76

CC(=O)N(CO)[C@@H]1CCC[C@@H](OC(F)(F)F)[C@H](S(C)(=O)=O)C1:

conformer,shape,ΔE (kcal/mol)
1,C1-C2-N4-C5 -14°; C2-N4-C5-O6 -100°; N4-C5-O6-H28 63°; C2-N4-C7-C8 -161°; C10-C11-O12-C13 -104°,0.00
2,C1-C2-N4-C5 -18°; C2-N4-C5-O6 -76°; N4-C5-O6-H28 -75°; C2-N4-C7-C8 -165°; C10-C11-O12-C13 -98°,0.55
3,C1-C2-N4-C5 7°; C2-N4-C5-O6 -98°; N4-C5-O6-H28 65°; C2-N4-C7-C8 -88°; C10-C11-O12-C13 -93°,1.97
4,C1-C2-N4-C5 9°; C2-N4-C5-O6 90°; N4-C5-O6-H28 169°; C2-N4-C7-C8 71°; C10-C11-O12-C13 -132°,1.97
5,C1-C2-N4-C5 5°; C2-N4-C5-O6 82°; N4-C5-O6-H28 68°; C2-N4-C7-C8 71°; C10-C11-O12-C13 -101°,2.25

CC(=O)N(CO)[C@@H]1CCC[C@H](OC(F)(F)F)[C@@H](S(C)(=O)=O)C1:

conformer,shape,ΔE (kcal/mol)
1,C1-C2-N4-C5 25°; C2-N4-C5-O6 -148°; N4-C5-O6-H28 -97°; C2-N4-C7-C8 60°; C10-C11-O12-C13 91°; hydrogen bond O6-H···O20 2.07 Å,0.00
2,C1-C2-N4-C5 -176°; C2-N4-C5-O6 66°; N4-C5-O6-H28 -68°; C2-N4-C7-C8 -96°; C10-C11-O12-C13 93°; hydrogen bond O6-H···O3 2.19 Å,1.58
3,C1-C2-N4-C5 -17°; C2-N4-C5-O6 -74°; N4-C5-O6-H28 -176°; C2-N4-C7-C8 -148°; C10-C11-O12-C13 128°,1.60
4,C1-C2-N4-C5 177°; C2-N4-C5-O6 -66°; N4-C5-O6-H28 69°; C2-N4-C7-C8 -143°; C10-C11-O12-C13 124°; hydrogen bond O6-H···O3 2.20 Å,1.87
5,C1-C2-N4-C5 -177°; C2-N4-C5-O6 67°; N4-C5-O6-H28 -70°; C2-N4-C7-C8 -91°; C10-C11-O12-C13 78°; hydrogen bond O6-H···O3 2.22 Å,1.96

CC(=O)N(CO)[C@@H]1CCC[C@H](OC(F)(F)F)[C@H](S(C)(=O)=O)C1:

conformer,shape,ΔE (kcal/mol)
1,C1-C2-N4-C5 175°; C2-N4-C5-O6 -66°; N4-C5-O6-H28 70°; C2-N4-C7-C8 -151°; C10-C11-O12-C13 88°; hydrogen bond O6-H···O3 2.23 Å,0.00
2,C1-C2-N4-C5 14°; C2-N4-C5-O6 81°; N4-C5-O6-H28 78°; C2-N4-C7-C8 65°; C10-C11-O12-C13 96°,0.44
3,C1-C2-N4-C5 1°; C2-N4-C5-O6 112°; N4-C5-O6-H28 -62°; C2-N4-C7-C8 73°; C10-C11-O12-C13 73°,1.59
4,C1-C2-N4-C5 0°; C2-N4-C5-O6 111°; N4-C5-O6-H28 -65°; C2-N4-C7-C8 64°; C10-C11-O12-C13 93°,2.21
5,C1-C2-N4-C5 180°; C2-N4-C5-O6 68°; N4-C5-O6-H28 -71°; C2-N4-C7-C8 67°; C10-C11-O12-C13 95°; hydrogen bond O6-H···O3 2.21 Å,2.40

CC(=O)N(CO)c1cc(Sc2ncn[nH]2)ns1:

conformer,shape,ΔE (kcal/mol)
1,C1-C2-N4-C5 2°; C2-N4-C5-O6 -94°; N4-C5-O6-H23 -171°; C2-N4-C7-C8 172°; C8-C9-S10-C11 179°; hydrogen bond N15-H···N16 2.01 Å,0.00
2,C1-C2-N4-C5 173°; C2-N4-C5-O6 -72°; N4-C5-O6-H23 74°; C2-N4-C7-C8 -78°; C8-C9-S10-C11 -178°; hydrogen bond N15-H···N16 2.03 Å,0.48
3,C1-C2-N4-C5 4°; C2-N4-C5-O6 91°; N4-C5-O6-H23 71°; C2-N4-C7-C8 -173°; C8-C9-S10-C11 46°,0.95